## Conformers of CS(=O)(=O)C/C=C/C(N)=O, calculated (isolated molecules, atoms numbered as in the SMILES, hydrogens last, from a machine-learned potential, ±0.4 kJ/mol)

conformer: shape | ΔE (kJ/mol)
1: C1-S2-C5-C6 -55°; S2-C5-C6-C7 -78°; C6-C7-C8-N9 -179°; C7-C8-N9-H18 176° | 0.00
2: C1-S2-C5-C6 -65°; S2-C5-C6-C7 119°; C6-C7-C8-N9 -21°; C7-C8-N9-H18 -175° | 2.81
3: C1-S2-C5-C6 -175°; S2-C5-C6-C7 -93°; C6-C7-C8-N9 -172°; C7-C8-N9-H18 16° | 5.59
4: C1-S2-C5-C6 -174°; S2-C5-C6-C7 -112°; C6-C7-C8-N9 -28°; C7-C8-N9-H18 -173° | 6.65
5: C1-S2-C5-C6 73°; S2-C5-C6-C7 118°; C6-C7-C8-N9 32°; C7-C8-N9-H18 26° | 11.36